Calculated conformers (isolated molecules, atoms numbered as in the SMILES, hydrogens last, ±0.004 eV):

**C=C[C@@H](N)C[C@H](C=C)[C@H]1CO1**

| conformer | shape | ΔE (eV) |
| --- | --- | --- |
| 1 | C1-C2-C3-N4 130°; C2-C3-N4-H16 -61°; C2-C3-C5-C6 68°; C3-C5-C6-C7 -174°; C5-C6-C7-C8 119° | 0.000 |
| 2 | C1-C2-C3-N4 122°; C2-C3-N4-H16 -55°; C2-C3-C5-C6 65°; C3-C5-C6-C7 -173°; C5-C6-C7-C8 -7° | 0.007 |
| 3 | C1-C2-C3-N4 -2°; C2-C3-N4-H16 58°; C2-C3-C5-C6 -57°; C3-C5-C6-C7 -69°; C5-C6-C7-C8 128° | 0.028 |
| 4 | C1-C2-C3-N4 -9°; C2-C3-N4-H16 -54°; C2-C3-C5-C6 179°; C3-C5-C6-C7 -51°; C5-C6-C7-C8 122° | 0.034 |
| 5 | C1-C2-C3-N4 117°; C2-C3-N4-H16 65°; C2-C3-C5-C6 178°; C3-C5-C6-C7 82°; C5-C6-C7-C8 110° | 0.056 |

**CCO[C@@H]1c2nc(CC[C@@H]3CNCS3)ccc2CC[C@@]1(C=O)CO**

| conformer | shape | ΔE (eV) |
| --- | --- | --- |
| 1 | C1-C2-O3-C4 -171°; C2-O3-C4-C5 -105°; N6-C7-C8-C9 -114°; C7-C8-C9-C10 70°; C8-C9-C10-C11 47°; hydrogen bond N12-H···N6 2.19 Å | 0.000 |
| 2 | C1-C2-O3-C4 -79°; C2-O3-C4-C5 -96°; N6-C7-C8-C9 114°; C7-C8-C9-C10 -79°; C8-C9-C10-C11 57°; hydrogen bond N12-H···N6 2.06 Å; hydrogen bond O24-H···O22 2.05 Å | 0.055 |
| 3 | C1-C2-O3-C4 171°; C2-O3-C4-C5 -96°; N6-C7-C8-C9 -22°; C7-C8-C9-C10 -177°; C8-C9-C10-C11 179°; hydrogen bond O24-H···O22 2.06 Å | 0.063 |
| 4 | C1-C2-O3-C4 -177°; C2-O3-C4-C5 -71°; N6-C7-C8-C9 -79°; C7-C8-C9-C10 176°; C8-C9-C10-C11 180° | 0.110 |
| 5 | C1-C2-O3-C4 103°; C2-O3-C4-C5 -64°; N6-C7-C8-C9 72°; C7-C8-C9-C10 -176°; C8-C9-C10-C11 -64°; hydrogen bond O24-H···O22 2.15 Å | 0.145 |

**CCO[C@@H]1c2nc(CC[C@@H]3CNCS3)ccc2CC[C@]1(C=O)CO**

| conformer | shape | ΔE (eV) |
| --- | --- | --- |
| 1 | C1-C2-O3-C4 179°; C2-O3-C4-C5 -91°; N6-C7-C8-C9 -39°; C7-C8-C9-C10 -61°; C8-C9-C10-C11 79°; hydrogen bond O24-H···N12 1.97 Å | 0.000 |
| 2 | C1-C2-O3-C4 -171°; C2-O3-C4-C5 -65°; N6-C7-C8-C9 -43°; C7-C8-C9-C10 -63°; C8-C9-C10-C11 -77° | 0.027 |
| 3 | C1-C2-O3-C4 -177°; C2-O3-C4-C5 -67°; N6-C7-C8-C9 63°; C7-C8-C9-C10 57°; C8-C9-C10-C11 176°; hydrogen bond O24-H···O3 1.94 Å | 0.031 |
| 4 | C1-C2-O3-C4 -172°; C2-O3-C4-C5 -76°; N6-C7-C8-C9 -55°; C7-C8-C9-C10 -179°; C8-C9-C10-C11 -63°; hydrogen bond O24-H···O3 1.96 Å | 0.053 |
| 5 | C1-C2-O3-C4 -174°; C2-O3-C4-C5 -67°; N6-C7-C8-C9 94°; C7-C8-C9-C10 -52°; C8-C9-C10-C11 -67°; hydrogen bond O24-H···O3 1.95 Å | 0.068 |

**CCO[C@@H]1c2nc(CC[C@H]3CNCS3)ccc2CC[C@]1(C=O)CO**

| conformer | shape | ΔE (eV) |
| --- | --- | --- |
| 1 | C1-C2-O3-C4 169°; C2-O3-C4-C5 -97°; N6-C7-C8-C9 -112°; C7-C8-C9-C10 67°; C8-C9-C10-C11 -59°; hydrogen bond N12-H···N6 2.08 Å; hydrogen bond O24-H···N12 1.92 Å | 0.000 |
| 2 | C1-C2-O3-C4 -178°; C2-O3-C4-C5 -72°; N6-C7-C8-C9 115°; C7-C8-C9-C10 -74°; C8-C9-C10-C11 -48°; hydrogen bond O24-H···O3 1.95 Å | 0.144 |
| 3 | C1-C2-O3-C4 -86°; C2-O3-C4-C5 -91°; N6-C7-C8-C9 97°; C7-C8-C9-C10 -59°; C8-C9-C10-C11 -178°; hydrogen bond O24-H···O22 2.20 Å | 0.168 |
| 4 | C1-C2-O3-C4 -175°; C2-O3-C4-C5 -101°; N6-C7-C8-C9 -8°; C7-C8-C9-C10 -66°; C8-C9-C10-C11 -176°; hydrogen bond O24-H···O3 1.94 Å | 0.206 |
| 5 | C1-C2-O3-C4 -83°; C2-O3-C4-C5 -74°; N6-C7-C8-C9 -6°; C7-C8-C9-C10 -91°; C8-C9-C10-C11 61°; hydrogen bond O24-H···O3 1.91 Å | 0.218 |

**OC[C@@H](Br)c1ccc(C(F)(F)F)cc1**

| conformer | shape | ΔE (eV) |
| --- | --- | --- |
| 1 | H15-O1-C2-C3 -61°; O1-C2-C3-Br4 62°; C2-C3-C5-C6 114°; C7-C8-C9-F10 -142° | 0.000 |
| 2 | H15-O1-C2-C3 68°; O1-C2-C3-Br4 176°; C2-C3-C5-C6 122°; C7-C8-C9-F10 152° | 0.029 |
| 3 | H15-O1-C2-C3 58°; O1-C2-C3-Br4 -57°; C2-C3-C5-C6 153°; C7-C8-C9-F10 -153° | 0.039 |
| 4 | H15-O1-C2-C3 176°; O1-C2-C3-Br4 174°; C2-C3-C5-C6 117°; C7-C8-C9-F10 -26° | 0.090 |
| 5 | H15-O1-C2-C3 -67°; O1-C2-C3-Br4 -66°; C2-C3-C5-C6 96°; C7-C8-C9-F10 93° | 0.108 |

**CO/C=N/OC(=O)CCC#N**

| conformer | shape | ΔE (eV) |
| --- | --- | --- |
| 1 | C1-O2-C3-N4 0°; C3-N4-O5-C6 180°; N4-O5-C6-O7 0°; O5-C6-C8-C9 -180°; C6-C8-C9-C10 180° | 0.000 |
| 2 | C1-O2-C3-N4 0°; C3-N4-O5-C6 179°; N4-O5-C6-O7 180°; O5-C6-C8-C9 -180°; C6-C8-C9-C10 -180° | 0.012 |
| 3 | C1-O2-C3-N4 -1°; C3-N4-O5-C6 -169°; N4-O5-C6-O7 4°; O5-C6-C8-C9 -160°; C6-C8-C9-C10 71° | 0.030 |
| 4 | C1-O2-C3-N4 1°; C3-N4-O5-C6 134°; N4-O5-C6-O7 -9°; O5-C6-C8-C9 148°; C6-C8-C9-C10 -70° | 0.033 |
| 5 | C1-O2-C3-N4 0°; C3-N4-O5-C6 178°; N4-O5-C6-O7 178°; O5-C6-C8-C9 -174°; C6-C8-C9-C10 73° | 0.065 |